Computed isomers of C12H11NO3 (isolated molecules, 298.15 K, ±0.3 kcal/mol)

isomer	enthalpy above the lowest of these (kcal/mol)
O=[N+]([O-])[C@@H]1C=C[C@@H](Oc2ccccc2)C=C1	0.0
O=[N+]([O-])[C@@H]1C=C[C@H](Oc2ccccc2)C=C1	0.4